Computed isomers of C4H5F3O5 (isolated molecules, 298.15 K, ±0.02 eV)

isomer	ΔH relative to the lowest isomer listed (eV)
O=C(OCO)OCOC(F)(F)F	0.360
O=C(O)C(O)(O)COC(F)(F)F	0.000